**Calculated proton affinities (gas phase, 298.15 K, ±0.5 kcal/mol)**

FC(F)(F)N1C=CCC1

ion formed: atom, proton affinity (kcal/mol)
FC(F)(F)[NH+]1C=CCC1: N, 200.8

FC(F)N1C=CCC1

FC(F)[NH+]1C=CCC1: N, 206.8

N#CCN1C=CCC1

N#CC[NH+]1C=CCC1: N, 210.4
[NH+]#CCN1C=CCC1: N, 190.7